## Reaction thermochemistry, calculated (isolated molecules, 298.15 K, from a machine-learned potential, ±3 kJ/mol)

reaction: type | ΔH (kJ/mol)
CSc1cc2cccc(SC)c2[nH]1 + ClCl ⇌ CSc1[nH]c2c(SC)cccc2c1Cl + Cl: chlorination of the aromatic ring | -116
CSc1cc2cccc(SC)c2[nH]1 + O[N+](=O)[O-] ⇌ CSc1cc2cc([N+](=O)[O-])cc(SC)c2[nH]1 + O: nitration of the aromatic ring with nitric acid | -132
CSc1cc2cccc(SC)c2[nH]1 + O[N+](=O)[O-] ⇌ CSc1[nH]c2c(SC)cccc2c1[N+](=O)[O-] + O: nitration of the aromatic ring with nitric acid | -124
CSc1cc2cccc(SC)c2[nH]1 + OO ⇌ CSc1cccc2cc(S(C)=O)[nH]c12 + O: oxidation of the sulfur atom with hydrogen peroxide | -208
CSc1cc2cccc(SC)c2[nH]1 + OO ⇌ CSc1cc2cccc(S(C)=O)c2[nH]1 + O: oxidation of the sulfur atom with hydrogen peroxide | -223
CSc1cc2cccc(SC)c2[nH]1 + ClCl ⇌ CSc1cc2cccc(SCCl)c2[nH]1 + Cl: chlorination of a saturated carbon | -117
CSc1cc2cccc(SC)c2[nH]1 + ClCl ⇌ CSc1cc2ccc(Cl)c(SC)c2[nH]1 + Cl: chlorination of the aromatic ring | -121
CSc1cc2cccc(SC)c2[nH]1 + ClCl ⇌ CSc1cccc2cc(SCCl)[nH]c12 + Cl: chlorination of a saturated carbon | -117
N#Cc1ccc(C2CCC2C2CCC2)cc1 + C ⇌ C#N + Cc1ccc(C2CCC2C2CCC2)cc1: exchange of groups with methane | 41
N#Cc1ccc(C2CCC2C2CCC2)cc1 + ClCl ⇌ N#Cc1ccc(C2CCC2C2CC(Cl)C2)cc1 + Cl: chlorination of a saturated carbon | -133
N#Cc1ccc(C2CCC2C2CCC2)cc1 + [H][H] ⇌ N#Cc1ccc(CCCCC2CCC2)cc1: opening of the four-membered ring with hydrogen | -129
N#Cc1ccc(C2CCC2C2CCC2)cc1 + ClCl ⇌ N#Cc1ccc(C2CCC2C2CCC2)cc1Cl + Cl: chlorination of the aromatic ring | -116
N#Cc1ccc(C2CCC2C2CCC2)cc1 + ClCl ⇌ N#Cc1ccc(C2CCC2C2CCC2)c(Cl)c1 + Cl: chlorination of the aromatic ring | -120
N#Cc1ccc(C2CCC2C2CCC2)cc1 + ClCl ⇌ N#Cc1ccc(C2CCC2C2(Cl)CCC2)cc1 + Cl: chlorination of a saturated carbon | -144
N#Cc1ccc(C2CCC2C2CCC2)cc1 + O ⇌ NC(=O)c1ccc(C2CCC2C2CCC2)cc1: addition of water to the C≡N bond | -72
N#Cc1ccc(C2CCC2C2CCC2)cc1 + [H][H] ⇌ CCC(Cc1ccc(C#N)cc1)C1CCC1: opening of the four-membered ring with hydrogen | -135
COC1COC1=O + ClCl ⇌ COC1C(=O)OC1Cl + Cl: chlorination of a saturated carbon | -122
COC1COC1=O + ClCl ⇌ COC1(Cl)COC1=O + Cl: chlorination of a saturated carbon | -130
N#CCC1CC=CC(=O)C1 + Br ⇌ N#CCC1CCC(Br)C(=O)C1: addition of hydrogen bromide to the C=C bond | -51
N#CCC1CC=CC(=O)C1 + C ⇌ CC#N + CC1CC=CC(=O)C1: exchange of groups with methane | 6
N#CCC1CC=CC(=O)C1 + O ⇌ NC(=O)CC1CC=CC(=O)C1: addition of water to the C≡N bond | -73
N#CCC1CC=CC(=O)C1 + CN ⇌ CN=C1C=CCC(CC#N)C1 + O: imine formation with methylamine | -6
N#CCC1CC=CC(=O)C1 + O ⇌ N#CCC1CCC(O)C(=O)C1: addition of water to the C=C bond | -37
N#CCC1CC=CC(=O)C1 + [H][H] ⇌ N#CCC1CC=CC(O)C1: hydrogenation of the C=O bond | -48
N#CCC1CC=CC(=O)C1 + ClCl ⇌ N#CC(Cl)C1CC=CC(=O)C1 + Cl: chlorination of a saturated carbon | -100
N#CCC1CC=CC(=O)C1 + [H][H] ⇌ N#CCC1CCCC(=O)C1: hydrogenation of the C=C bond | -108